**Calculated proton affinities of NCCNc1cccc(S)c1 (gas phase, 298.15 K, ±0.5 kcal/mol)**

| ion formed | atom | proton affinity (kcal/mol) |
| --- | --- | --- |
| NCC[NH2+]c1cccc(S)c1 | N | 225.9 |
| [NH3+]CCNc1cccc(S)c1 | N | 222.9 |
| NCCNc1cccc([SH2+])c1 | S | 197.3 |